# Computed geometry (gas phase, Å, at the energy minimum)

18
C6H6F3NO2
C 1.28 0.72 -1.33
C -1.98 -1.03 -0.41
F 1.27 1.88 -0.67
O -1.31 1.12 0.32
C -0.08 0.07 -1.42
N -2.86 -1.74 -0.64
H 0.75 1.08 1.83
C -0.83 -0.13 -0.11
C 0.75 0.00 1.94
H 0.28 -1.82 0.79
H 0.08 -0.89 -1.91
F 1.75 0.96 -2.55
H -0.70 0.68 -2.07
C -0.01 -0.80 0.99
H 1.59 -0.45 2.44
F 2.17 -0.07 -0.72
H -1.61 0.99 1.23
O -0.53 -0.56 2.29
SMILES: N#C[C@](O)(CC(F)(F)F)[C@H]1CO1